Bond dissociation enthalpies (computed, isolated molecules, 298.15 K, some bonds left out, ±2 kJ/mol):

COCCOCOCCl:

bond: radicals formed; bond dissociation enthalpy (kJ/mol)
C-H: COCCO[CH]OCCl + [H]; 417.6
C-H: COCCOCO[CH]Cl + [H]; 409.7
C-H: [CH2]OCCOCOCCl + [H]; 399.9
C-H: COC[CH]OCOCCl + [H]; 399.8
C-H: CO[CH]COCOCCl + [H]; 398.9
C-O: COCC[O] + [CH2]OCCl; 374.9
C-O: [CH2]OCCOC + [O]CCl; 370.5
C-O: C[O] + [CH2]COCOCCl; 356.6
C-O: COCCOC[O] + [CH2]Cl; 356.5
C-O: [CH2]COC + [O]COCCl; 354.3
C-C: [CH2]OC + [CH2]OCOCCl; 350.6
C-Cl: [CH2]OCOCCOC + [Cl]; 349.1
C-O: [CH3] + [O]CCOCOCCl; 348.5

COCCOCOCS(C)=O:

C-H: [CH2]S(=O)COCOCCOC + [H]; 425.3
C-H: COCCO[CH]OCS(C)=O + [H]; 416.0
C-H: COC[CH]OCOCS(C)=O + [H]; 402.8
C-H: [CH2]OCCOCOCS(C)=O + [H]; 402.5
C-H: COCCOCO[CH]S(C)=O + [H]; 399.4
C-H: CO[CH]COCOCS(C)=O + [H]; 395.9
C-O: COCC[O] + [CH2]OCS(C)=O; 375.1
C-O: C[O] + [CH2]COCOCS(C)=O; 357.3
C-C: [CH2]OC + [CH2]OCOCS(C)=O; 353.5
C-O: [CH3] + CS(=O)COCOCC[O]; 351.1
C-O: COCCOC[O] + [CH2]S(C)=O; 350.0
C-O: [CH2]COC + CS(=O)COC[O]; 349.4
C-S: COCCOCOC[S]=O + [CH3]; 233.5
C-S: [CH2]OCOCCOC + C[S]=O; 210.1

COCCOCOCc1ccc(F)cc1:

C-F: COCCOCOCc1cc[c]cc1 + [F]; 529.9
C-H: COCCOCOCc1c[c]c(F)cc1 + [H]; 481.1
C-H: COCCOCOCc1[c]cc(F)cc1 + [H]; 473.7
C-C: [CH2]OCOCCOC + Fc1cc[c]cc1; 421.2
C-H: COCCO[CH]OCc1ccc(F)cc1 + [H]; 408.9
C-H: [CH2]OCCOCOCc1ccc(F)cc1 + [H]; 401.5
C-H: COC[CH]OCOCc1ccc(F)cc1 + [H]; 399.7
C-H: CO[CH]COCOCc1ccc(F)cc1 + [H]; 394.5
C-O: [CH2]OCCOC + [O]Cc1ccc(F)cc1; 373.6
C-O: COCC[O] + [CH2]OCc1ccc(F)cc1; 371.9
C-H: COCCOCO[CH]c1ccc(F)cc1 + [H]; 357.8
C-O: C[O] + [CH2]COCOCc1ccc(F)cc1; 356.5
C-O: [CH2]COC + [O]COCc1ccc(F)cc1; 354.9
C-C: [CH2]OC + [CH2]OCOCc1ccc(F)cc1; 349.0
C-O: [CH3] + [O]CCOCOCc1ccc(F)cc1; 347.2
C-O: COCCOC[O] + [CH2]c1ccc(F)cc1; 304.2

COCCOCOCc1ccncc1:

C-H: COCCOCOCc1[c]cncc1 + [H]; 473.6
C-H: COCCOCOCc1c[c]ncc1 + [H]; 448.5
C-C: [CH2]OCOCCOC + [c]1ccncc1; 420.0
C-H: COCCO[CH]OCc1ccncc1 + [H]; 410.5
C-H: [CH2]OCCOCOCc1ccncc1 + [H]; 404.3
C-H: COC[CH]OCOCc1ccncc1 + [H]; 404.3
C-H: CO[CH]COCOCc1ccncc1 + [H]; 393.1
C-O: [CH2]OCCOC + [O]Cc1ccncc1; 377.1
C-O: COCC[O] + [CH2]OCc1ccncc1; 376.2
C-O: C[O] + [CH2]COCOCc1ccncc1; 361.8
C-O: [CH2]COC + [O]COCc1ccncc1; 360.1
C-C: [CH2]OC + [CH2]OCOCc1ccncc1; 354.6
C-O: [CH3] + [O]CCOCOCc1ccncc1; 354.3
C-H: COCCOCO[CH]c1ccncc1 + [H]; 350.4
C-O: COCCOC[O] + [CH2]c1ccncc1; 309.9

COCOCBr:

C-H: CO[CH]OCBr + [H]; 411.7
C-H: COCO[CH]Br + [H]; 410.9
C-H: [CH2]OCOCBr + [H]; 408.1
C-O: C[O] + [CH2]OCBr; 377.5
C-O: [CH2]OC + [O]CBr; 371.4
C-O: COC[O] + [CH2]Br; 360.0
C-O: [CH3] + [O]COCBr; 347.5
C-Br: [CH2]OCOC + [Br]; 290.5

COCOCC(=O)OC:

C-H: [CH2]OC(=O)COCOC + [H]; 417.8
C-O: COCOC[C]=O + C[O]; 416.6
C-H: [CH2]OCOCC(=O)OC + [H]; 412.6
C-H: CO[CH]OCC(=O)OC + [H]; 409.2
C-O: [CH2]OC + COC(=O)C[O]; 379.2
C-O: C[O] + [CH2]OCC(=O)OC; 377.0
C-H: COCO[CH]C(=O)OC + [H]; 373.2
C-C: [CH2]OCOC + CO[C]=O; 371.8
C-O: COCOCC([O])=O + [CH3]; 371.0
C-O: [CH3] + COC(=O)COC[O]; 344.6
C-O: COC[O] + [CH2]C(=O)OC; 330.7

COCOCC(N)=O:

N-H: COCOCC([NH])=O + [H]; 481.0
C-N: COCOC[C]=O + [NH2]; 421.1
C-H: [CH2]OCOCC(N)=O + [H]; 410.1
C-H: CO[CH]OCC(N)=O + [H]; 409.4
C-H: COCO[CH]C(N)=O + [H]; 375.9
C-O: C[O] + [CH2]OCC(N)=O; 373.5
C-O: [CH2]OC + NC(=O)C[O]; 369.6
C-C: [CH2]OCOC + N[C]=O; 356.6
C-O: [CH3] + NC(=O)COC[O]; 350.3
C-O: COC[O] + [CH2]C(N)=O; 344.0

COCOCC1CC1:

C-H: COCOCC1[CH]C1 + [H]; 456.4
C-H: COCOC[C]1CC1 + [H]; 450.4
C-H: CO[CH]OCC1CC1 + [H]; 406.4
C-H: [CH2]OCOCC1CC1 + [H]; 405.3
C-C: [CH2]OCOC + [CH]1CC1; 403.5
C-H: COCO[CH]C1CC1 + [H]; 393.9
C-O: C[O] + [CH2]OCC1CC1; 371.5
C-O: [CH2]OC + [O]CC1CC1; 369.5
C-O: [CH3] + [O]COCC1CC1; 347.8
C-O: COC[O] + [CH2]C1CC1; 345.5